Calculated bond strengths (isolated molecules, 298.15 K, ±2 kJ/mol)

N#Cc1cnoc1C=O:

bond: radicals formed | bond dissociation enthalpy (kJ/mol)
C-C: [C]#N + O=Cc1[c]cno1 | 577
C-H: N#Cc1[c]noc1C=O + [H] (hydrogen atom) | 500
C-C: N#Cc1[c]onc1 + [CH]=O (formyl radical) | 423
C-H: N#Cc1cnoc1[C]=O + [H] (hydrogen atom) | 388

CSC=C(C)CC(C)=O:

C-H: CS[C]=C(C)CC(C)=O + [H] (hydrogen atom) | 435
C-C: CSC=[C]CC(C)=O + [CH3] (methyl radical) | 421
C-H: [CH2]C(=O)CC(C)=CSC + [H] (hydrogen atom) | 402
C-H: [CH2]SC=C(C)CC(C)=O + [H] (hydrogen atom) | 394
C-C: C[C]=CSC + [CH2]C(C)=O | 393
C-S: C[S] + [CH]=C(C)CC(C)=O | 364
C-H: [CH2]C(=CSC)CC(C)=O + [H] (hydrogen atom) | 360
C-C: CSC=C(C)C[C]=O + [CH3] (methyl radical) | 356
C-H: CSC=C(C)[CH]C(C)=O + [H] (hydrogen atom) | 335
C-C: [CH2]C(C)=CSC + C[C]=O (acetyl radical) | 281
C-S: [CH3] (methyl radical) + CC(=O)CC(C)=C[S] | 272

C=CC(NC=CC1CO1)c1ccncc1:

C-H: C=CC(NC=CC1CO1)c1[c]cncc1 + [H] (hydrogen atom) | 475
C-H: [CH]=CC(NC=CC1CO1)c1ccncc1 + [H] (hydrogen atom) | 469
C-H: C=CC(NC=[C]C1CO1)c1ccncc1 + [H] (hydrogen atom) | 463
C-C: [CH]=CNC(C=C)c1ccncc1 + [CH]1CO1 | 457
C-H: C=[C]C(NC=CC1CO1)c1ccncc1 + [H] (hydrogen atom) | 455
C-H: C=CC(N[C]=CC1CO1)c1ccncc1 + [H] (hydrogen atom) | 450
C-H: C=CC(NC=CC1CO1)c1c[c]ncc1 + [H] (hydrogen atom) | 450
C-H: C=CC(NC=CC1[CH]O1)c1ccncc1 + [H] (hydrogen atom) | 435
C-N: C=CC([NH])c1ccncc1 + [CH]=CC1CO1 | 427
C-H: C=CC(NC=C[C]1CO1)c1ccncc1 + [H] (hydrogen atom) | 389
N-H: C=CC([N]C=CC1CO1)c1ccncc1 + [H] (hydrogen atom) | 356
C-C: [CH]=C (vinyl radical) + [CH](NC=CC1CO1)c1ccncc1 | 338
C-C: C=C[CH]NC=CC1CO1 + [c]1ccncc1 | 338
C-H: C=C[C](NC=CC1CO1)c1ccncc1 + [H] (hydrogen atom) | 299
C-N: C=C[CH]c1ccncc1 + [NH]C=CC1CO1 | 207

NCc1cc(N)[nH]n1:

C-H: NCc1[c]c(N)[nH]n1 + [H] (hydrogen atom) | 504
C-N: NCc1c[c][nH]n1 + [NH2] (amino radical) | 453
C-C: [CH2]N + Nc1c[c]n[nH]1 | 420
N-H: [NH]Cc1cc(N)[nH]n1 + [H] (hydrogen atom) | 420
N-H: NCC1=N[N]C(N)=C1 + [H] (hydrogen atom) | 373
N-H: [NH]c1cc(CN)n[nH]1 + [H] (hydrogen atom) | 351
C-H: N[CH]c1cc(N)[nH]n1 + [H] (hydrogen atom) | 339
C-N: [NH2] (amino radical) + [CH2]c1cc(N)[nH]n1 | 314

CC(=O)Nc1cccc(CC(F)(F)F)c1:

C-F: CC(=O)Nc1cccc(C[C](F)F)c1 + [F] (fluorine atom) | 534
C-H: CC(=O)Nc1cc[c]c(CC(F)(F)F)c1 + [H] (hydrogen atom) | 477
C-H: CC(=O)Nc1[c]c(CC(F)(F)F)ccc1 + [H] (hydrogen atom) | 475
C-H: CC(=O)Nc1[c]ccc(CC(F)(F)F)c1 + [H] (hydrogen atom) | 474
C-H: CC(=O)Nc1c[c]cc(CC(F)(F)F)c1 + [H] (hydrogen atom) | 473
C-N: CC([NH])=O + FC(F)(F)Cc1c[c]ccc1 | 460
C-C: CC(=O)Nc1c[c]ccc1 + [CH2]C(F)(F)F | 442
C-H: [CH2]C(=O)Nc1cccc(CC(F)(F)F)c1 + [H] (hydrogen atom) | 410
N-H: CC(=O)[N]c1cccc(CC(F)(F)F)c1 + [H] (hydrogen atom) | 404
C-H: CC(=O)Nc1cccc([CH]C(F)(F)F)c1 + [H] (hydrogen atom) | 384
C-C: [CH2]c1cccc(NC(C)=O)c1 + F[C](F)F | 372
C-C: [CH3] (methyl radical) + O=[C]Nc1cccc(CC(F)(F)F)c1 | 369
C-N: C[C]=O (acetyl radical) + [NH]c1cccc(CC(F)(F)F)c1 | 349

C#Cc1cccc(OC(C)=O)c1Br:

C-C: [C]#C + CC(=O)Oc1ccc[c]c1Br | 584
C-H: [C]#Cc1cccc(OC(C)=O)c1Br + [H] (hydrogen atom) | 551
C-H: C#Cc1cc[c]c(OC(C)=O)c1Br + [H] (hydrogen atom) | 480
C-H: C#Cc1[c]ccc(OC(C)=O)c1Br + [H] (hydrogen atom) | 479
C-H: C#Cc1c[c]cc(OC(C)=O)c1Br + [H] (hydrogen atom) | 476
C-O: C#Cc1ccc[c]c1Br + CC([O])=O | 419
C-H: C#Cc1cccc(OC([CH2])=O)c1Br + [H] (hydrogen atom) | 413
C-C: C#Cc1cccc(O[C]=O)c1Br + [CH3] (methyl radical) | 398
C-Br: C#Cc1[c]c(OC(C)=O)ccc1 + [Br] (bromine atom) | 350
C-O: C#Cc1cccc([O])c1Br + C[C]=O (acetyl radical) | 320

COC(O)Cc1ccc(C#N)cc1:

C-C: COC(O)Cc1cc[c]cc1 + [C]#N | 561
C-H: COC(O)Cc1c[c]c(C#N)cc1 + [H] (hydrogen atom) | 478
C-H: COC(O)Cc1[c]cc(C#N)cc1 + [H] (hydrogen atom) | 476
O-H: COC([O])Cc1ccc(C#N)cc1 + [H] (hydrogen atom) | 448
C-C: [CH2]C(O)OC + N#Cc1cc[c]cc1 | 442
C-O: CO[CH]Cc1ccc(C#N)cc1 + [OH] (hydroxyl radical) | 416
C-H: [CH2]OC(O)Cc1ccc(C#N)cc1 + [H] (hydrogen atom) | 408
C-H: CO[C](O)Cc1ccc(C#N)cc1 + [H] (hydrogen atom) | 406
C-H: COC(O)[CH]c1ccc(C#N)cc1 + [H] (hydrogen atom) | 389
C-O: C[O] (methoxy radical) + N#Cc1ccc(C[CH]O)cc1 | 382
C-O: [CH3] (methyl radical) + N#Cc1ccc(CC([O])O)cc1 | 356
C-C: CO[CH]O + [CH2]c1ccc(C#N)cc1 | 324

CCCc1cccc(C(F)(F)F)c1:

C-F: CCCc1cccc([C](F)F)c1 + [F] (fluorine atom) | 500
C-H: CCCc1cc[c]c(C(F)(F)F)c1 + [H] (hydrogen atom) | 479
C-H: CCCc1[c]c(C(F)(F)F)ccc1 + [H] (hydrogen atom) | 477
C-H: CCCc1c[c]cc(C(F)(F)F)c1 + [H] (hydrogen atom) | 473
C-H: CCCc1[c]ccc(C(F)(F)F)c1 + [H] (hydrogen atom) | 472
C-C: CCCc1c[c]ccc1 + F[C](F)F | 463
C-C: [CH2]CC + FC(F)(F)c1c[c]ccc1 | 434
C-H: [CH2]CCc1cccc(C(F)(F)F)c1 + [H] (hydrogen atom) | 425
C-H: C[CH]Cc1cccc(C(F)(F)F)c1 + [H] (hydrogen atom) | 415
C-C: [CH3] (methyl radical) + [CH2]Cc1cccc(C(F)(F)F)c1 | 377
C-H: CC[CH]c1cccc(C(F)(F)F)c1 + [H] (hydrogen atom) | 369
C-C: [CH2]C (ethyl radical) + [CH2]c1cccc(C(F)(F)F)c1 | 323